Electron affinities of radicals, calculated (gas phase, 298.15 K, machine-learned potential, ±0.02 eV)

| radical | anion | electron affinity (eV) |
| --- | --- | --- |
| CSC1=CC=C(C)[N]1 | CSc1ccc(C)[n-]1 | 1.900 |